Heats of reaction (calculated, gas phase, 298.15 K, from a machine-learned potential, ±3 kJ/mol)

| reaction | heat of reaction (kJ/mol) |
| --- | --- |
| O=CCOc1n[nH]c(F)n1 + hydrogen peroxide (OO) ⇌ O=C(O)COc1n[nH]c(F)n1 + water (O) | -367 |
| O=CCOc1n[nH]c(F)n1 + methanol (CO) ⇌ COC(O)COc1n[nH]c(F)n1 | -57 |
| O=CCOc1n[nH]c(F)n1 + methane (C) ⇌ acetaldehyde (CC=O) + COc1n[nH]c(F)n1 | 7 |
| O=CCOc1n[nH]c(F)n1 + hydrogen cyanide (C#N) ⇌ N#CC(O)COc1n[nH]c(F)n1 | -61 |